Geometry of C#Cc1nc(NC(C)(C)C[C@H]2C[C@H]([N+](=O)[O-])OCO2)cs1, C13H17N3O4S (computed, gas phase, Å, at the energy minimum):

38
C13H17N3O4S
C -4.5591 -4.1824 -2.4384
C -3.5547 -3.9035 -1.8311
C -2.3771 -3.6144 -1.0914
N -1.6582 -2.5332 -1.2471
C -0.5851 -2.5301 -0.3889
N 0.2633 -1.4496 -0.5160
C 1.1274 -0.9593 0.5614
C 2.3286 -1.8905 0.7240
C 0.3839 -0.8184 1.8920
C 1.6819 0.3998 0.1045
C 0.7243 1.5725 0.0777
C 1.4239 2.8631 -0.3144
C 0.4043 3.9764 -0.5070
N 0.0162 4.5199 0.8837
O -1.1368 4.4191 1.2563
O 0.9309 5.0237 1.5156
O -0.7065 3.6013 -1.2239
C -1.2525 2.3363 -0.8696
O -0.2936 1.3262 -0.8954
C -0.5061 -3.6307 0.4335
S -1.8052 -4.6991 0.1136
H -5.4414 -4.4146 -2.9811
H -0.2030 -0.7059 -1.0145
H 2.8950 -1.9338 -0.2053
H 2.9804 -1.5288 1.5197
H 2.0242 -2.9031 0.9762
H 0.0983 -1.7919 2.2849
H 1.0186 -0.3290 2.6321
H -0.5279 -0.2346 1.7712
H 2.1107 0.2779 -0.8936
H 2.4990 0.6688 0.7778
H 0.2438 1.6956 1.0568
H 2.1613 3.1685 0.4249
H 1.9249 2.7111 -1.2707
H 0.8383 4.8463 -0.9915
H -1.9915 2.1119 -1.6291
H -1.7045 2.4097 0.1213
H 0.2240 -3.8753 1.1817

Rotational constants (GHz): 0.546, 0.130, 0.114